## Calculated effects of one substituent (isolated molecules, 298.15 K, ±0.6 kcal/mol)

### Deprotonation enthalpy

substituent,molecule,product,deprotonation enthalpy (kcal/mol)
nitro,COCCC[N+](=O)[O-],COCC[CH-][N+](=O)[O-],354.1
formyl,COCCCC=O,COCC[CH-]C=O,362.0
acetyl,COCCCC(C)=O,COCC[CH-]C(C)=O,364.4
methylsulfonyl,COCCCS(C)(=O)=O,COCC[CH-]S(C)(=O)=O,366.4
carboxy,COCCCC(=O)O,COCC[CH-]C(=O)O,366.5
methoxycarbonyl,COCCCC(=O)OC,COCC[CH-]C(=O)OC,369.6
carbamoyl,COCCCC(N)=O,COCC[CH-]C(N)=O,372.8
cyano,COCCCC#N,COCC[CH-]C#N,373.4
methylsulfinyl,COCCCS(C)=O,COCC[CH-]S(C)=O,375.0

substituent,molecule,product,deprotonation enthalpy (kcal/mol)
carboxy,CC(=O)NCOC(=O)NCC(=O)O,CC(=O)NCOC(=O)[N-]CC(=O)O,333.6
methylsulfonyl,CC(=O)NCOC(=O)NCS(C)(=O)=O,CC(=O)NCOC(=O)[N-]CS(C)(=O)=O,336.2
carbamoyl,CC(=O)NCOC(=O)NCC(N)=O,CC(=O)NCOC(=O)[N-]CC(N)=O,336.9
cyano,CC(=O)NCOC(=O)NCC#N,CC(=O)NCOC(=O)[N-]CC#N,338.3
trifluoromethyl,CC(=O)NCOC(=O)NCC(F)(F)F,CC(=O)NCOC(=O)[N-]CC(F)(F)F,341.4
formyl,CC(=O)NCOC(=O)NCC=O,CC(=O)NCOC(=O)[N-]CC=O,343.0
hydroxymethyl,CC(=O)NCOC(=O)NCCO,CC(=O)NCOC(=O)[N-]CCO,344.2
acetamido,CC(=O)NCNC(=O)OCNC(C)=O,CC(=O)NC[N-]C(=O)OCNC(C)=O,345.0
fluoro,CC(=O)NCOC(=O)NCF,CC(=O)NCOC(=O)[N-]CF,345.8
hydroxy,CC(=O)NCOC(=O)NCO,CC(=O)NCOC(=O)[N-]CO,346.2
acetoxy,CC(=O)NCOC(=O)NCOC(C)=O,CC(=O)NCOC(=O)[N-]COC(C)=O,346.2
methoxy,COCNC(=O)OCNC(C)=O,COC[N-]C(=O)OCNC(C)=O,349.0
vinyl,C=CCNC(=O)OCNC(C)=O,C=CC[N-]C(=O)OCNC(C)=O,349.6
aminomethyl,CC(=O)NCOC(=O)NCCN,CC(=O)NCOC(=O)[N-]CCN,350.0
dimethylamino,CC(=O)NCOC(=O)NCN(C)C,CC(=O)NCOC(=O)[N-]CN(C)C,350.0
tert-butyl,CC(=O)NCOC(=O)NCC(C)(C)C,CC(=O)NCOC(=O)[N-]CC(C)(C)C,350.9
phenyl,CC(=O)NCOC(=O)NCc1ccccc1,CC(=O)NCOC(=O)[N-]Cc1ccccc1,351.4
ethyl,CCCNC(=O)OCNC(C)=O,CCC[N-]C(=O)OCNC(C)=O,351.7
cyclopropyl,CC(=O)NCOC(=O)NCC1CC1,CC(=O)NCOC(=O)[N-]CC1CC1,351.8
methyl,CCNC(=O)OCNC(C)=O,CC[N-]C(=O)OCNC(C)=O,352.4

### Hydrolysis of the C(=O)-N bond with O

substituent,molecule,product,reaction enthalpy (kcal/mol)
bromo,CN(CBr)C(=O)CC(C)(C)C,CC(C)(C)CC(=O)O + CNCBr,1.7
nitro,CN(C[N+](=O)[O-])C(=O)CC(C)(C)C,CC(C)(C)CC(=O)O + CNC[N+](=O)[O-],2.1
2-hydroxyethyl,CN(CCCO)C(=O)CC(C)(C)C,CC(C)(C)CC(=O)O + CNCCCO,2.9
cyano,CN(CC#N)C(=O)CC(C)(C)C,CC(C)(C)CC(=O)O + CNCC#N,2.9
ethynyl,C#CCN(C)C(=O)CC(C)(C)C,C#CCNC + CC(C)(C)CC(=O)O,3.8
methyl,CCN(C)C(=O)CC(C)(C)C,CC(C)(C)CC(=O)O + CCNC,4.8
mercapto,CN(CS)C(=O)CC(C)(C)C,CC(C)(C)CC(=O)O + CNCS,4.9
H,CN(C)C(=O)CC(C)(C)C,CC(C)(C)CC(=O)O + CNC,4.9
vinyl,C=CCN(C)C(=O)CC(C)(C)C,C=CCNC + CC(C)(C)CC(=O)O,5.0
tert-butyl,CN(CC(C)(C)C)C(=O)CC(C)(C)C,CC(C)(C)CC(=O)O + CNCC(C)(C)C,5.1
cyclopropyl,CN(CC1CC1)C(=O)CC(C)(C)C,CC(C)(C)CC(=O)O + CNCC1CC1,5.1
carboxy,CN(CC(=O)O)C(=O)CC(C)(C)C,CC(C)(C)CC(=O)O + CNCC(=O)O,5.1
dimethylamino,CN(C)CN(C)C(=O)CC(C)(C)C,CC(C)(C)CC(=O)O + CNCN(C)C,5.2
formyl,CN(CC=O)C(=O)CC(C)(C)C,CC(C)(C)CC(=O)O + CNCC=O,5.2
hydroxy,CN(CO)C(=O)CC(C)(C)C,CC(C)(C)CC(=O)O + CNCO,5.4
amino,CN(CN)C(=O)CC(C)(C)C,CC(C)(C)CC(=O)O + CNCN,5.4
ethyl,CCCN(C)C(=O)CC(C)(C)C,CC(C)(C)CC(=O)O + CCCNC,5.5
acetyl,CC(=O)CN(C)C(=O)CC(C)(C)C,CC(C)(C)CC(=O)O + CNCC(C)=O,5.8
phenyl,CN(Cc1ccccc1)C(=O)CC(C)(C)C,CC(C)(C)CC(=O)O + CNCc1ccccc1,6.0
benzyl,CN(CCc1ccccc1)C(=O)CC(C)(C)C,CC(C)(C)CC(=O)O + CNCCc1ccccc1,6.4